Proton affinities (calculated, isolated molecules, 298.15 K, from a machine-learned potential, ±2 kJ/mol):

**CN1CNC2CSC2C1**

ion formed: atom; proton affinity (kJ/mol)
C[NH+]1CNC2CSC2C1: N; 960.3
CN1C[NH2+]C2CSC2C1: N; 937.4
CN1CNC2C[SH+]C2C1: S; 857.4

**CC(=O)C1CCCC(N)O1**

CC(=O)C1CCCC([NH3+])O1: N; 911.2
CC(=[OH+])C1CCCC(N)O1: O; 873.6

**O=C(O)c1cnc[nH]1**

O=C(O)c1c[nH+]c[nH]1: N; 918.6
OC(=[OH+])c1cnc[nH]1: O; 808.6

**CC(=O)NCN=C=O**

CC(=[OH+])NCN=C=O: O; 876.4

**C=Cc1cc[nH]n1**

C=Cc1cc[nH][nH+]1: N; 906.8

**O=C(c1cccc(C#Cc2ccccn2)c1)c1cn(CO)nn1**

O=C(c1cccc(C#Cc2cccc[nH+]2)c1)c1cn(CO)nn1: N; 964.0
O=C(c1cccc(C#Cc2ccccn2)c1)c1cn(CO)n[nH+]1: N; 923.0
OCn1cc(C(=[OH+])c2cccc(C#Cc3ccccn3)c2)nn1: O; 893.0
O=C(c1cccc(C#Cc2ccccn2)c1)c1cn(CO)[nH+]n1: N; 864.0

**C#CCOC(=O)COS(C)(=O)=O**

C#CCOC(=[OH+])COS(C)(=O)=O: O; 845.6